**Computed bonds broken and formed (gas phase, 298.15 K, bond dissociation enthalpies in kJ/mol, from a machine-learned potential, ±2 kJ/mol)**

CC(C)(C)c1ncccc1C#N + [H][H] -> C + CC(C)c1ncccc1C#N: ΔH -56 kJ/mol
  broken: C-C in CC(C)(C)c1ncccc1C#N 316, H-H in [H][H] 435
  formed: C-H in C 438, C-H in CC(C)c1ncccc1C#N 369

CC(C)(C)c1ncccc1O + C -> CC + CC(C)c1ncccc1O: ΔH 10 kJ/mol
  broken: C-C in CC(C)(C)c1ncccc1O 321, C-H in C 438
  formed: C-C in CC 377, C-H in CC(C)c1ncccc1O 372